**Calculated bond dissociation enthalpies of CC(=O)OCC(=O)CC(C)C (isolated molecules, 298.15 K, ±2 kJ/mol)**

bond: radicals formed | bond dissociation enthalpy (kJ/mol)
C-C: methyl radical, [CH3] + CC(C)CC(=O)CO[C]=O | 402.6
C-O: acetyl radical, C[C]=O + CC(C)CC(=O)C[O] | 415.6
C-O: CC([O])=O + [CH2]C(=O)CC(C)C | 343.1
C-C: [CH2]OC(C)=O + CC(C)C[C]=O | 343.2
C-C: CC(=O)OC[C]=O + [CH2]C(C)C | 357.5
C-C: [CH2]C(=O)COC(C)=O + isopropyl radical, C[CH]C | 347.9
C-C: C[CH]CC(=O)COC(C)=O + methyl radical, [CH3] | 368.8
C-H: [CH2]C(=O)OCC(=O)CC(C)C + hydrogen atom, [H] | 413.2
C-H: CC(=O)O[CH]C(=O)CC(C)C + hydrogen atom, [H] | 380.1
C-H: CC(=O)OCC(=O)[CH]C(C)C + hydrogen atom, [H] | 386.6
C-H: C[C](C)CC(=O)COC(C)=O + hydrogen atom, [H] | 401.0
C-H: [CH2]C(C)CC(=O)COC(C)=O + hydrogen atom, [H] | 425.8